# Computed isomers (isolated molecules, 298.15 K, machine-learned potential, ±0.3 kcal/mol)

## C9H13ClS

isomer: relative enthalpy (kcal/mol)
- C=C[C@@H](S/C=C\CCl)C(=C)C: 0.0
- C=C[C@@H](S/C=C/CCl)C(=C)C: 0.3

## C16H27NO2

- C[C@@]12CCCC[C@H]1CC[C@@H](NC(=O)[C@H]1CCOC1)C2: 3.6
- C[C@@]12CCCC[C@@H]1CC[C@@H](NC(=O)[C@@H]1CCOC1)C2: 0.0
- C[C@@]12CCCC[C@H]1CC[C@@H](NC(=O)[C@@H]1CCOC1)C2: 5.0
- C[C@@]12CCCC[C@@H]1CC[C@H](NC(=O)[C@@H]1CCOC1)C2: 4.8

## C5H8O2

- CCC(=O)/C=C/O: 8.3
- CCC(=O)/C=C\O: 0.0

## C18H22N2O2

- CNc1ccc2ncoc2c1C(=O)[C@@H]1CC[C@@H]2CCC[C@@H]2C1: 0.4
- CNc1ccc2ncoc2c1C(=O)[C@@H]1CC[C@H]2CCC[C@@H]2C1: 0.0
- CNc1ccc2ncoc2c1C(=O)[C@@H]1CC[C@H]2CCC[C@H]2C1: 0.2
- CNc1ccc2ncoc2c1C(=O)[C@@H]1CC[C@@H]2CCC[C@H]2C1: 1.6

## C12H15BrN4OS

- C=C[C@@H]1[C@@](C#N)([C@@H](O)c2nnsn2)CCC[C@@]1(C)Br: 0.0
- C=C[C@@H]1[C@](C#N)([C@@H](O)c2nnsn2)CCC[C@@]1(C)Br: 1.2
- C=C[C@@H]1[C@@](C#N)([C@H](O)c2nnsn2)CCC[C@]1(C)Br: 0.8
- C=C[C@@H]1[C@@](C#N)([C@H](O)c2nnsn2)CCC[C@@]1(C)Br: 0.2

## C15H13NO2

- O=C(/C=C/[C@@H](O)c1ccncc1)c1ccccc1: 1.1
- O=C(/C=C\[C@@H](O)c1ccncc1)c1ccccc1: 0.0